Computed reaction thermochemistry (gas phase, 298.15 K, from a machine-learned potential, ±3 kJ/mol):

reaction: heat of reaction (kJ/mol)
COc1ccc(N)[nH]1 + nitric acid (O[N+](=O)[O-]) ⇌ COc1[nH]c(N)cc1[N+](=O)[O-] + water (O): -123
CCc1c[nH]c(C)n1 + nitric acid (O[N+](=O)[O-]) ⇌ CCc1nc(C)[nH]c1[N+](=O)[O-] + water (O): -129
Nc1cocc1C(=O)O ⇌ Nc1ccoc1 + carbon dioxide (O=C=O): -4